Tautomers, calculated (gas phase, 298.15 K, from a machine-learned potential, ±1.9 kJ/mol)

| tautomer A | tautomer B | ΔH (A to B) (kJ/mol) | ΔG (A to B) (kJ/mol) |
| --- | --- | --- | --- |
| CN(C)C(O)CC(=O)CCl | CN(C)C(O)CC(O)=CCl | 30.7 | 34.9 |
| CN(C)C(O)CC(=O)CCl | CN(C)C(O)C=C(O)CCl | 23.6 | 25.7 |
| CS(=O)(=O)c1ccc(Cc2ccccc2)nc1 | CS(=O)(=O)C1=CNC(=Cc2ccccc2)C=C1 | 57.5 | 57.6 |